Bond lengths and angles, calculated (gas phase, atoms numbered as in the SMILES, hydrogens last)

**C[Si](C)(C)[C@@](O)(c1ccccc1)[C@@H]1C[C@H](S)N1**

bond,length (Å)
C1-Si2,1.872
Si2-C3,1.862
Si2-C4,1.871
Si2-C5,1.917
C5-O6,1.435
C5-C7,1.508
C7:C8,1.399
C8:C9,1.390
C9:C10,1.391
C10:C11,1.390
C11:C12,1.391
C5-C13,1.530
C13-C14,1.544
C14-C15,1.535
C15-S16,1.803
C15-N17,1.474
C12:C7,1.395
N17-C13,1.487

angle,value (degrees)
C1-Si2-C3,110.3
C1-Si2-C4,108.6
C1-Si2-C5,111.7
C3-Si2-C4,110.4
C3-Si2-C5,107.0
C4-Si2-C5,108.8
Si2-C5-O6,105.6
Si2-C5-C7,110.1
Si2-C5-C13,114.3
O6-C5-C7,108.7
O6-C5-C13,107.9
C7-C5-C13,109.9
C5-C7-C8,120.8
C5-C7-C12,120.6

**C[Si](C)(C)[C@@](O)(c1ccccc1)[C@H]1C[C@@H](S)N1**

bond,length (Å)
C1-Si2,1.863
Si2-C3,1.870
Si2-C4,1.866
Si2-C5,1.918
C5-O6,1.429
C5-C7,1.522
C7:C8,1.400
C8:C9,1.390
C9:C10,1.391
C10:C11,1.389
C11:C12,1.391
C5-C13,1.526
C13-C14,1.543
C14-C15,1.536
C15-S16,1.798
C15-N17,1.472
C12:C7,1.396
N17-C13,1.488

angle,value (degrees)
C1-Si2-C3,110.7
C1-Si2-C4,109.9
C1-Si2-C5,107.2
C3-Si2-C4,109.5
C3-Si2-C5,110.0
C4-Si2-C5,109.6
Si2-C5-O6,104.4
Si2-C5-C7,109.8
Si2-C5-C13,114.4
O6-C5-C7,110.8
O6-C5-C13,107.8
C7-C5-C13,109.5
C5-C7-C8,121.5
C5-C7-C12,120.3

**C[Si](C)(C)[C@@](O)(c1ccccc1)[C@H]1C[C@H](S)N1**

bond,length (Å)
C1-Si2,1.870
Si2-C3,1.867
Si2-C4,1.863
Si2-C5,1.918
C5-O6,1.429
C5-C7,1.522
C7:C8,1.399
C8:C9,1.390
C9:C10,1.390
C10:C11,1.390
C11:C12,1.391
C5-C13,1.523
C13-C14,1.544
C14-C15,1.540
C15-S16,1.821
C15-N17,1.468
C12:C7,1.396
N17-C13,1.487

angle,value (degrees)
C1-Si2-C3,109.6
C1-Si2-C4,110.6
C1-Si2-C5,110.1
C3-Si2-C4,110.0
C3-Si2-C5,109.5
C4-Si2-C5,107.0
Si2-C5-O6,104.4
Si2-C5-C7,109.8
Si2-C5-C13,114.3
O6-C5-C7,110.7
O6-C5-C13,108.1
C7-C5-C13,109.4
C5-C7-C8,121.5
C5-C7-C12,120.3

**C#CC[C@@H](Cl)Cc1ccc(C(F)(F)F)cc1**

bond,length (Å)
C1#C2,1.205
C2-C3,1.461
C3-C4,1.527
C4-Cl5,1.795
C4-C6,1.528
C6-C7,1.504
C7:C8,1.395
C8:C9,1.389
C9:C10,1.390
C10-C11,1.499
C11-F12,1.337
C11-F13,1.337
C11-F14,1.342
C10:C15,1.390
C15:C16,1.388
C16:C7,1.395

angle,value (degrees)
C1-C2-C3,178.6
C2-C3-C4,111.4
C3-C4-Cl5,107.9
C3-C4-C6,114.4
Cl5-C4-C6,110.5
C4-C6-C7,114.7
C6-C7-C8,120.4
C6-C7-C16,120.9
C8-C7-C16,118.7
C7-C8-C9,120.9
C8-C9-C10,119.6
C9-C10-C11,120.0
C9-C10-C15,120.3
C11-C10-C15,119.7

**N#Cc1nn(C(N)=O)cc1NC(=O)c1nc(CO)[nH]c1F**

bond,length (Å)
N1#C2,1.158
C2-C3,1.424
C3:N4,1.329
N4:N5,1.339
N5-C6,1.431
C6-N7,1.342
C6=O8,1.204
N5:C9,1.365
C9:C10,1.375
C10-N11,1.383
N11-C12,1.367
C12=O13,1.217
C12-C14,1.468
C14:N15,1.389
N15:C16,1.304
C16-C17,1.495
C17-O18,1.402
C16:N19,1.367
N19:C20,1.364
C20-F21,1.309
C10:C3,1.417
C20:C14,1.361

angle,value (degrees)
N1-C2-C3,175.0
C2-C3-N4,122.3
C2-C3-C10,125.8
N4-C3-C10,111.9
C3-N4-N5,104.0
N4-N5-C6,121.4
N4-N5-C9,113.9
C6-N5-C9,124.7
N5-C6-N7,112.5
N5-C6-O8,119.9
N7-C6-O8,127.6
N5-C9-C10,105.5
C9-C10-N11,130.4
C9-C10-C3,104.8

**NCCCCCC(N)=O**

bond,length (Å)
N1-C2,1.470
C2-C3,1.521
C3-C4,1.529
C4-C5,1.531
C5-C6,1.533
C6-C7,1.515
C7-N8,1.359
C7=O9,1.219

angle,value (degrees)
N1-C2-C3,111.4
C2-C3-C4,116.9
C3-C4-C5,115.5
C4-C5-C6,115.4
C5-C6-C7,110.9
C6-C7-N8,114.8
C6-C7-O9,122.0
N8-C7-O9,123.2